**Bonds broken and formed (calculated, isolated molecules, 298.15 K, bond dissociation enthalpies in kcal/mol, ±0.5 kcal/mol)**

CC#CC1(C)OCCO1 + CCl → C + CC#CC1(CCl)OCCO1
Broken: H-C in CC#CC1(C)OCCO1 105.0, C-Cl in CCl 83.6
Formed: H-C in C 104.7, C-Cl in CC#CC1(CCl)OCCO1 85.5
ΔH = 188.6 - 190.2 = -1.6 kcal/mol